**Calculated bonds broken and formed (gas phase, 298.15 K, bond dissociation enthalpies in kcal/mol, machine-learned potential, ±0.5 kcal/mol)**

CCNS(=O)(=O)CO + hydrogen peroxide, OO -> O=S(=O)(CO)NCO + methanol, CO: ΔH -52.2 kcal/mol
  broken: C-C in CCNS(=O)(=O)CO 85.6, O-O in hydrogen peroxide, OO 50.1
  formed: C-O in O=S(=O)(CO)NCO 96.1, C-O in methanol, CO 91.8